Bond lengths and angles, calculated (isolated molecules, atoms numbered as in the SMILES, hydrogens last)

**CC(=O)N[C@@H]1CC[C@H](C(F)F)C1=O**

bond,length (Å)
C1-C2,1.507
C2=O3,1.218
C2-N4,1.361
N4-C5,1.432
C5-C6,1.528
C6-C7,1.537
C7-C8,1.538
C8-C9,1.510
C9-F10,1.362
C9-F11,1.357
C8-C12,1.525
C12=O13,1.207
C12-C5,1.513
C1-H14,1.088
C1-H15,1.087
C1-H16,1.087
N4-H17,1.007
C5-H18,1.098
C6-H19,1.090
C6-H20,1.086
C7-H21,1.087
C7-H22,1.089
C8-H23,1.091
C9-H24,1.088

angle,value (degrees)
C1-C2-O3,122.6
C1-C2-N4,115.9
O3-C2-N4,121.6
C2-N4-C5,120.3
N4-C5-C6,118.0
N4-C5-C12,110.6
C6-C5-C12,102.2
C5-C6-C7,102.8
C6-C7-C8,105.1
C7-C8-C9,113.9
C7-C8-C12,104.5
C9-C8-C12,109.3
C8-C9-F10,110.0
C8-C9-F11,109.9

**CS[C@@H](CC(N)=O)OC(C)=O**

bond,length (Å)
C1-S2,1.805
S2-C3,1.811
C3-C4,1.513
C4-C5,1.516
C5-N6,1.358
C5=O7,1.216
C3-O8,1.434
O8-C9,1.352
C9-C10,1.498
C9=O11,1.202
C1-H12,1.087
C1-H13,1.087
C1-H14,1.086
C3-H15,1.087
C4-H16,1.090
C4-H17,1.092
N6-H18,1.004
N6-H19,1.001
C10-H20,1.089
C10-H21,1.084
C10-H22,1.087

angle,value (degrees)
C1-S2-C3,99.7
S2-C3-C4,111.0
S2-C3-O8,111.7
C4-C3-O8,106.1
C3-C4-C5,109.5
C4-C5-N6,115.5
C4-C5-O7,121.8
N6-C5-O7,122.6
C3-O8-C9,115.6
O8-C9-C10,110.8
O8-C9-O11,123.5
C10-C9-O11,125.7

**COCC[C@@](N)(O)c1cccs1**

bond,length (Å)
C1-O2,1.411
O2-C3,1.420
C3-C4,1.512
C4-C5,1.536
C5-N6,1.441
C5-O7,1.420
C5-C8,1.511
C8:C9,1.366
C9:C10,1.423
C10:C11,1.365
C11:S12,1.713
S12:C8,1.720
C1-H13,1.086
C1-H14,1.093
C1-H15,1.093
C3-H16,1.095
C3-H17,1.096
C4-H18,1.090
C4-H19,1.092
N6-H20,1.013
N6-H21,1.013
O7-H22,0.967
C9-H23,1.079
C10-H24,1.079
C11-H25,1.077

angle,value (degrees)
C1-O2-C3,111.7
O2-C3-C4,109.3
C3-C4-C5,114.3
C4-C5-N6,107.9
C4-C5-O7,110.0
C4-C5-C8,111.0
N6-C5-O7,109.9
N6-C5-C8,108.4
O7-C5-C8,109.5
C5-C8-C9,127.7
C5-C8-S12,121.1
C9-C8-S12,111.1
C8-C9-C10,112.8
C9-C10-C11,112.3